Calculated reaction energies (isolated molecules, 298.15 K, from a machine-learned potential, ±0.8 kcal/mol)

{"reaction": "CCc1cc(C(=O)OCS)ccc1[N+](=O)[O-] + water, O → CCc1cccc(C(=O)OCS)c1 + nitric acid, O[N+](=O)[O-]", "heat_of_reaction_kcal_per_mol": 27.1, "delta_g_kcal_per_mol": 25.3}
{"reaction": "C#CCNS(=O)(=O)C=O + hydrogen, [H][H] → C#CCNS(=O)(=O)CO", "heat_of_reaction_kcal_per_mol": -25.9, "delta_g_kcal_per_mol": -16.8}
{"reaction": "NC(=O)C1NCCCC1C#CC(=O)O → N#CC1NCCCC1C#CC(=O)O + water, O", "heat_of_reaction_kcal_per_mol": 22.6, "delta_g_kcal_per_mol": 11.0}
{"reaction": "CS(=O)(=O)c1cnc(C=NO)cn1 + water, O → CS(=O)(=O)c1cnc(C=O)cn1 + hydroxylamine, NO", "heat_of_reaction_kcal_per_mol": 15.2, "delta_g_kcal_per_mol": 13.7}
{"reaction": "O=C(CCl)NNC(=O)NOC(F)(F)F + hydrogen chloride, Cl → CC(=O)NNC(=O)NOC(F)(F)F + chlorine, ClCl", "heat_of_reaction_kcal_per_mol": 26.0, "delta_g_kcal_per_mol": 24.6}
{"reaction": "Nc1cccc(C(=O)OCC(=O)O)c1 + water, O → Nc1cccc(C(=O)OCC=O)c1 + hydrogen peroxide, OO", "heat_of_reaction_kcal_per_mol": 88.0, "delta_g_kcal_per_mol": 86.3}
{"reaction": "CC(=O)C1C(C)C1O → CC(=O)C1=CC1C + water, O", "heat_of_reaction_kcal_per_mol": 37.9, "delta_g_kcal_per_mol": 25.0}
{"reaction": "CCC(=O)c1ccc([N+](=O)[O-])c(CN)c1 + water, O → CCC(=O)c1cccc(CN)c1 + nitric acid, O[N+](=O)[O-]", "heat_of_reaction_kcal_per_mol": 27.8, "delta_g_kcal_per_mol": 25.9}